Calculated vibrations of CCc1ccccc1N(C)C, C10H15N (gas phase, harmonic):

Frequencies (harmonic, cm-1): 64, 79, 112, 141, 196, 231, 270, 289, 297, 324, 357, 390, 480, 499, 545, 574, 592, 721, 760, 784, 786, 812, 881, 956, 970, 989, 993, 1053, 1074, 1077, 1093, 1121, 1137, 1175, 1179, 1189, 1220, 1235, 1274, 1311, 1337, 1353, 1361, 1403, 1442, 1468, 1484, 1490, 1492, 1501, 1502, 1510, 1516, 1529, 1536, 1627, 1647, 2958, 2962, 3037, 3052, 3074, 3075, 3100, 3116, 3127, 3129, 3135, 3167, 3183, 3197, 3206
Zero-point energy: 144.3 kcal/mol
Entropy at 298.15 K (vibrations below 60 cm^-1 counted as 60): 430.0 J/(mol K)
Rotational constants (GHz): 1.345, 1.076, 0.714